Electron affinities of radicals (calculated, isolated molecules, 298.15 K, machine-learned potential, ±2 kJ/mol):

radical: anion, electron affinity (kJ/mol)
COC(=O)c1cccc2cc(C[NH])[nH]c12: COC(=O)c1cccc2cc(C[NH-])[nH]c12, 149
CC[C](OC(C)=O)C(=O)NCOC: CC[C-](OC(C)=O)C(=O)NCOC, 165
[CH2]C(=O)OC(CC)C(=O)NCOC: [CH2-]C(=O)OC(CC)C(=O)NCOC, 244
CN(CC(F)(F)F)C(=O)[CH]c1ccncc1: CN(CC(F)(F)F)C(=O)[CH-]c1ccncc1, 253
COC(=O)c1cccc2c1[N]C(CN)=C2: COC(=O)c1cccc2cc(CN)[n-]c12, 275
[C]#Cc1cccc2ccc(N(C)C)cc12: [C-]#Cc1cccc2ccc(N(C)C)cc12, 298
CCC(OC(C)=O)C(=O)[N]COC: CCC(OC(C)=O)C(=O)[N-]COC, 303
[NH]C(=O)c1ccc(C(N)=O)[nH]1: [NH-]C(=O)c1ccc(C(N)=O)[nH]1, 315
NC(=O)C1=CC=C(C(N)=O)[N]1: NC(=O)c1ccc(C(N)=O)[n-]1, 317